**Computed conformers (isolated molecules, atoms numbered as in the SMILES, hydrogens last, machine-learned potential, ±0.1 kcal/mol)**

**COCCSCS**

conformer: shape, ΔE (kcal/mol)
- 1: C1-O2-C3-C4 179°; O2-C3-C4-S5 -67°; C3-C4-S5-C6 82°; C4-S5-C6-S7 63°; S5-C6-S7-H17 59°, 0.00
- 2: C1-O2-C3-C4 -80°; O2-C3-C4-S5 -69°; C3-C4-S5-C6 74°; C4-S5-C6-S7 61°; S5-C6-S7-H17 58°, 0.82
- 3: C1-O2-C3-C4 179°; O2-C3-C4-S5 178°; C3-C4-S5-C6 -79°; C4-S5-C6-S7 -63°; S5-C6-S7-H17 -56°, 1.03
- 4: C1-O2-C3-C4 -179°; O2-C3-C4-S5 56°; C3-C4-S5-C6 55°; C4-S5-C6-S7 58°; S5-C6-S7-H17 56°, 1.92
- 5: C1-O2-C3-C4 -174°; O2-C3-C4-S5 65°; C3-C4-S5-C6 114°; C4-S5-C6-S7 -61°; S5-C6-S7-H17 -55°, 2.19

**C#C/C=C/[C@H]1C[C@@H]1C(C)(C)C**

- 1: C3-C4-C5-C6 14°; C6-C7-C8-C9 -37°, 0.00
- 2: C3-C4-C5-C6 -92°; C6-C7-C8-C9 -41°, 0.21